Tautomers (calculated, isolated molecules, 298.15 K, ±0.6 kcal/mol):

tautomer A: tautomer B; ΔH (A to B) (kcal/mol); ΔG (A to B) (kcal/mol)
CC(C)(C)c1cc(N)nc(CN)n1: CC(C)(C)c1cc(=N)[nH]c(CN)n1; 9.9; 10.3
CC(C)(C)c1cc(N)nc(CN)n1: CC(C)(C)c1cc(=N)nc(CN)[nH]1; 14.5; 14.6
CC(C)c1cc(Br)nc(C(F)(F)F)n1: CC(C)=C1C=C(Br)N=C(C(F)(F)F)N1; 18.7; 17.7
CC(C)c1cc(C#N)nc(C(C)C)n1: CC(C)=C1N=C(C#N)C=C(C(C)C)N1; 21.7; 20.7
CC(C)c1cc(C#N)nc(C(C)C)n1: CC(C)=C1C=C(C#N)NC(C(C)C)=N1; 16.5; 15.3
CC(C)c1cc(C#N)nc(C(C)C)n1: CC(C)=C1C=C(C#N)N=C(C(C)C)N1; 14.6; 13.7
CC(C)c1cc(C#N)nc(C(C)C)n1: CC(C)=C1N=C(C(C)C)C=C(C#N)N1; 23.2; 21.9
CC(C)c1cc(C#N)nc(N)n1: CC(C)c1cc(C#N)nc(=N)[nH]1; 18.2; 18.1
CC(C)c1cc(C#N)nc(N)n1: CC(C)=C1C=C(C#N)NC(N)=N1; 20.0; 19.1
CC(C)c1cc(C#N)nc(N)n1: CC(C)=C1C=C(C#N)NC(=N)N1; 23.2; 21.7
CC(C)c1cc(C#N)nc(N)n1: CC(C)c1cc(C#N)[nH]c(=N)n1; 19.4; 19.2
CC(C)c1cc(C(C)C)nc(C=O)n1: C=C(C)C1=CC(C(C)C)=NC(C=O)N1; 29.1; 29.1
CC(C)c1cc(C(C)C)nc(C=O)n1: C=C(C)C1=NC(=CO)NC(C(C)C)=C1; 27.9; 26.9
CC(C)c1cc(C(C)C)nc(C=O)n1: C=C(C)C1=NC(C=O)NC(C(C)C)=C1; 28.5; 28.7
CC(C)c1cc(C(C)C)nc(C=O)n1: CC(C)=C1C=C(C(C)C)N=C(C=O)N1; 13.2; 12.5
CC(C)c1cc(Cc2ccccc2)ncn1: CC(C)=C1C=C(Cc2ccccc2)N=CN1; 17.9; 16.9
CC(C)c1cc(Cc2ccccc2)ncn1: CC(C)C1=CC(=Cc2ccccc2)NC=N1; 14.1; 14.2
CC(C)c1cc(Cc2ccccc2)ncn1: CC(C)=C1C=C(Cc2ccccc2)NC=N1; 18.1; 17.4
CC(C)c1cc(Cc2ccccc2)ncn1: CC(C)C1=CC(=Cc2ccccc2)N=CN1; 16.5; 16.1
CC(C)c1cc(F)nc(CN)n1: CC(C)=C1C=C(F)N=C(CN)N1; 17.2; 16.3
CC(C)c1cc(F)nc(CN)n1: CC(C)=C1C=C(F)NC(CN)=N1; 21.7; 21.0
CC(C)c1cc(N)nc(N(C)C)n1: CC(C)=C1C=C(N)N=C(N(C)C)N1; 25.5; 24.6
CC(C)c1cc(N)nc(N(C)C)n1: CC(C)=C1CC(N)=NC(N(C)C)=N1; 22.0; 21.4
CC(C)c1cc(N)nc(N(C)C)n1: CC(C)c1cc(=N)nc(N(C)C)[nH]1; 21.3; 21.8
CC(C)c1cc(N)nc(N(C)C)n1: CC(C)=C1CC(=N)NC(N(C)C)=N1; 25.0; 25.1